Computed heats of reaction (isolated molecules, 298.15 K, ±0.03 eV)

reaction: type, ΔH (eV), Gibbs energy of reaction (eV)
- Cc1cocn1 + O[N+](=O)[O-] (nitric acid) → Cc1ncoc1[N+](=O)[O-] + O (water): nitration of the aromatic ring with nitric acid, -1.018, -0.980
- Cc1nc(Br)co1 + ClCl (chlorine) → Cc1nc(Br)c(Cl)o1 + Cl (hydrogen chloride): chlorination of the aromatic ring, -1.084, -1.065
- Cc1nc(C#N)co1 + ClCl (chlorine) → N#Cc1coc(CCl)n1 + Cl (hydrogen chloride): chlorination of a saturated carbon, -0.985, -0.957
- Cc1nc(C(C)C)co1 + ClCl (chlorine) → Cc1nc(C(C)(C)Cl)co1 + Cl (hydrogen chloride): chlorination of a saturated carbon, -1.400, -1.352
- Cc1nc(C=O)co1 + C (methane) → C=O (formaldehyde) + Cc1coc(C)n1: exchange of groups with methane, 0.424, 0.362
- Cc1nc(CO)co1 → Cc1nc(C=O)co1 + [H][H] (hydrogen): loss of hydrogen from the alcohol, 0.714, 0.351